Computed torsional energies (gas phase, the rest relaxed at each angle, atoms numbered as in the SMILES, hydrogens last, ±0.004 eV)

**Fc1ccc([C@@H]2CN2)cc1**

{"c4_c5_c6_c7_angle_degrees": -120, "torsional_energy_ev": 0.032}
{"c4_c5_c6_c7_angle_degrees": -60, "torsional_energy_ev": 0.044}
{"c4_c5_c6_c7_angle_degrees": 0, "torsional_energy_ev": 0.029}
{"c4_c5_c6_c7_angle_degrees": 60, "torsional_energy_ev": 0.034}
{"c4_c5_c6_c7_angle_degrees": 120, "torsional_energy_ev": 0.044}
{"c4_c5_c6_c7_angle_degrees": 180, "torsional_energy_ev": 0.028}

**O=C1C=C(c2ccccc2)C(=O)O1**

{"c3_c4_c5_c6_angle_degrees": -120, "torsional_energy_ev": 0.093}
{"c3_c4_c5_c6_angle_degrees": -60, "torsional_energy_ev": 0.094}
{"c3_c4_c5_c6_angle_degrees": 0, "torsional_energy_ev": 0.004}
{"c3_c4_c5_c6_angle_degrees": 60, "torsional_energy_ev": 0.094}
{"c3_c4_c5_c6_angle_degrees": 120, "torsional_energy_ev": 0.093}
{"c3_c4_c5_c6_angle_degrees": 180, "torsional_energy_ev": 0.004}

**CN(C)/C=C/c1ccncc1**

{"c4_c5_c6_c7_angle_degrees": -120, "torsional_energy_ev": 0.109}
{"c4_c5_c6_c7_angle_degrees": -60, "torsional_energy_ev": 0.111}
{"c4_c5_c6_c7_angle_degrees": 0, "torsional_energy_ev": 0.004}
{"c4_c5_c6_c7_angle_degrees": 60, "torsional_energy_ev": 0.111}
{"c4_c5_c6_c7_angle_degrees": 120, "torsional_energy_ev": 0.109}
{"c4_c5_c6_c7_angle_degrees": 180, "torsional_energy_ev": 0.005}

**CC[C@@](C)(O)C#N**

{"c1_c2_c3_c4_angle_degrees": -120, "torsional_energy_ev": 0.230}
{"c1_c2_c3_c4_angle_degrees": -60, "torsional_energy_ev": 0.039}
{"c1_c2_c3_c4_angle_degrees": 0, "torsional_energy_ev": 0.239}
{"c1_c2_c3_c4_angle_degrees": 60, "torsional_energy_ev": 0.016}
{"c1_c2_c3_c4_angle_degrees": 120, "torsional_energy_ev": 0.186}
{"c1_c2_c3_c4_angle_degrees": 180, "torsional_energy_ev": 0.000}

**C=C=CC(N)=O**

{"c2_c3_c4_n5_angle_degrees": -120, "torsional_energy_ev": 0.208}
{"c2_c3_c4_n5_angle_degrees": -60, "torsional_energy_ev": 0.128}
{"c2_c3_c4_n5_angle_degrees": 0, "torsional_energy_ev": 0.000}
{"c2_c3_c4_n5_angle_degrees": 60, "torsional_energy_ev": 0.128}
{"c2_c3_c4_n5_angle_degrees": 120, "torsional_energy_ev": 0.208}
{"c2_c3_c4_n5_angle_degrees": 180, "torsional_energy_ev": 0.090}